## Conformers of CC#CC[C@@H](CO)NC(C)=O (calculated, gas phase, atoms numbered as in the SMILES, hydrogens last, ±0.4 kJ/mol)

| conformer | shape | relative energy (kJ/mol) |
| --- | --- | --- |
| 1 | C3-C4-C5-C6 -57°; C4-C5-C6-O7 78°; C5-C6-O7-H20 -60°; C4-C5-N8-C9 72°; C5-N8-C9-C10 -176° | 0.0 |
| 2 | C3-C4-C5-C6 172°; C4-C5-C6-O7 39°; C5-C6-O7-H20 59°; C4-C5-N8-C9 -73°; C5-N8-C9-C10 169°; hydrogen bond O7-H···O11 1.82 Å | 1.5 |
| 3 | C3-C4-C5-C6 -173°; C4-C5-C6-O7 -152°; C5-C6-O7-H20 -55°; C4-C5-N8-C9 -179°; C5-N8-C9-C10 -169°; hydrogen bond O7-H···O11 1.82 Å | 1.7 |
| 4 | C3-C4-C5-C6 -70°; C4-C5-C6-O7 175°; C5-C6-O7-H20 24°; C4-C5-N8-C9 152°; C5-N8-C9-C10 -179°; hydrogen bond O7-H···O11 2.02 Å | 2.3 |
| 5 | C3-C4-C5-C6 -176°; C4-C5-C6-O7 60°; C5-C6-O7-H20 65°; C4-C5-N8-C9 158°; C5-N8-C9-C10 -169° | 8.8 |